**Computed effects of one substituent (isolated molecules, 298.15 K, from a machine-learned potential, ±0.6 kcal/mol)**

**Bond dissociation enthalpy**

substituent: molecule | product | bond dissociation enthalpy (kcal/mol)
- ethynyl: C#Cc1cccc(C(=O)CCC)c1 | C#Cc1cccc([C]=O)c1 + [CH2]CC | 84.8
- vinyl: C=Cc1cccc(C(=O)CCC)c1 | C=Cc1cccc([C]=O)c1 + [CH2]CC | 84.4
- acetoxy: CCCC(=O)c1cccc(OC(C)=O)c1 | [CH2]CC + CC(=O)Oc1cccc([C]=O)c1 | 84.7
- chloro: CCCC(=O)c1cccc(Cl)c1 | [CH2]CC + O=[C]c1cccc(Cl)c1 | 84.8
- fluoro: CCCC(=O)c1cccc(F)c1 | [CH2]CC + O=[C]c1cccc(F)c1 | 84.8
- hydroxy: CCCC(=O)c1cccc(O)c1 | [CH2]CC + O=[C]c1cccc(O)c1 | 84.7
- methylthio: CCCC(=O)c1cccc(SC)c1 | [CH2]CC + CSc1cccc([C]=O)c1 | 84.5
- phenyl: CCCC(=O)c1cccc(-c2ccccc2)c1 | [CH2]CC + O=[C]c1cccc(-c2ccccc2)c1 | 84.4
- mercapto: CCCC(=O)c1cccc(S)c1 | [CH2]CC + O=[C]c1cccc(S)c1 | 84.6
- acetyl: CCCC(=O)c1cccc(C(C)=O)c1 | [CH2]CC + CC(=O)c1cccc([C]=O)c1 | 84.9
- cyano: CCCC(=O)c1cccc(C#N)c1 | [CH2]CC + N#Cc1cccc([C]=O)c1 | 85.5
- acetamido: CCCC(=O)c1cccc(NC(C)=O)c1 | [CH2]CC + CC(=O)Nc1cccc([C]=O)c1 | 84.8
- methoxycarbonyl: CCCC(=O)c1cccc(C(=O)OC)c1 | [CH2]CC + COC(=O)c1cccc([C]=O)c1 | 85.0
- dimethylamino: CCCC(=O)c1cccc(N(C)C)c1 | [CH2]CC + CN(C)c1cccc([C]=O)c1 | 84.2
- ethyl: CCCC(=O)c1cccc(CC)c1 | [CH2]CC + CCc1cccc([C]=O)c1 | 84.2
- aminomethyl: CCCC(=O)c1cccc(CN)c1 | [CH2]CC + NCc1cccc([C]=O)c1 | 84.2
- methylsulfonyl: CCCC(=O)c1cccc(S(C)(=O)=O)c1 | [CH2]CC + CS(=O)(=O)c1cccc([C]=O)c1 | 85.7
- hydroxymethyl: CCCC(=O)c1cccc(CO)c1 | [CH2]CC + O=[C]c1cccc(CO)c1 | 84.4
- bromo: CCCC(=O)c1cccc(Br)c1 | [CH2]CC + O=[C]c1cccc(Br)c1 | 84.9
- tert-butyl: CCCC(=O)c1cccc(C(C)(C)C)c1 | [CH2]CC + CC(C)(C)c1cccc([C]=O)c1 | 84.2
- formyl: CCCC(=O)c1cccc(C=O)c1 | [CH2]CC + O=[C]c1cccc(C=O)c1 | 85.0
- amino: CCCC(=O)c1cccc(N)c1 | [CH2]CC + Nc1cccc([C]=O)c1 | 84.3
- cyclopropyl: CCCC(=O)c1cccc(C2CC2)c1 | [CH2]CC + O=[C]c1cccc(C2CC2)c1 | 84.1
- H: CCCC(=O)c1ccccc1 | [CH2]CC + O=[C]c1ccccc1 | 84.2
- carbamoyl: CCCC(=O)c1cccc(C(N)=O)c1 | [CH2]CC + NC(=O)c1cccc([C]=O)c1 | 85.0
- carboxy: CCCC(=O)c1cccc(C(=O)O)c1 | [CH2]CC + O=[C]c1cccc(C(=O)O)c1 | 85.2
- trifluoromethyl: CCCC(=O)c1cccc(C(F)(F)F)c1 | [CH2]CC + O=[C]c1cccc(C(F)(F)F)c1 | 85.2
- nitro: CCCC(=O)c1cccc([N+](=O)[O-])c1 | [CH2]CC + O=[C]c1cccc([N+](=O)[O-])c1 | 85.9
- methoxy: CCCC(=O)c1cccc(OC)c1 | [CH2]CC + COc1cccc([C]=O)c1 | 84.5
- isopropyl: CCCC(=O)c1cccc(C(C)C)c1 | [CH2]CC + CC(C)c1cccc([C]=O)c1 | 84.2
- benzyl: CCCC(=O)c1cccc(Cc2ccccc2)c1 | [CH2]CC + O=[C]c1cccc(Cc2ccccc2)c1 | 84.4
- methyl: CCCC(=O)c1cccc(C)c1 | [CH2]CC + Cc1cccc([C]=O)c1 | 84.2

- methylsulfonyl: CSCNCS(C)(=O)=O | CSCN[CH]S(C)(=O)=O + [H] | 89.2
- benzyl: CSCNCCc1ccccc1 | CSCN[CH]Cc1ccccc1 + [H] | 92.5
- bromo: CSCNCBr | CSCN[CH]Br + [H] | 97.6
- formyl: CSCNCC=O | CSCN[CH]C=O + [H] | 75.5
- acetyl: CSCNCC(C)=O | CSCN[CH]C(C)=O + [H] | 77.4
- H: CNCSC | [CH2]NCSC + [H] | 93.4
- nitro: CSCNC[N+](=O)[O-] | CSCN[CH][N+](=O)[O-] + [H] | 84.4
- acetamido: CSCNCNC(C)=O | CSCN[CH]NC(C)=O + [H] | 94.5
- aminomethyl: CSCNCCN | CSCN[CH]CN + [H] | 91.3
- carbamoyl: CSCNCC(N)=O | CSCN[CH]C(N)=O + [H] | 86.4
- ethynyl: C#CCNCSC | C#C[CH]NCSC + [H] | 81.9
- hydroxymethyl: CSCNCCO | CSCN[CH]CO + [H] | 92.5
- cyano: CSCNCC#N | CSCN[CH]C#N + [H] | 83.9
- chloro: CSCNCCl | CSCN[CH]Cl + [H] | 96.4
- trifluoromethyl: CSCNCC(F)(F)F | CSCN[CH]C(F)(F)F + [H] | 92.2
- amino: CSCNCN | CSCN[CH]N + [H] | 93.1
- acetoxy: CSCNCOC(C)=O | CSCN[CH]OC(C)=O + [H] | 98.2
- methyl: CCNCSC | C[CH]NCSC + [H] | 92.5
- methoxycarbonyl: COC(=O)CNCSC | COC(=O)[CH]NCSC + [H] | 81.5
- isopropyl: CSCNCC(C)C | CSCN[CH]C(C)C + [H] | 92.9
- fluoro: CSCNCF | CSCN[CH]F + [H] | 99.8
- methylthio: CSCNCSC | CS[CH]NCSC + [H] | 89.6
- tert-butyl: CSCNCC(C)(C)C | CSCN[CH]C(C)(C)C + [H] | 93.1
- carboxy: CSCNCC(=O)O | CSCN[CH]C(=O)O + [H] | 82.0
- mercapto: CSCNCS | CSCN[CH]S + [H] | 90.5
- ethyl: CCCNCSC | CC[CH]NCSC + [H] | 92.8
- phenyl: CSCNCc1ccccc1 | CSCN[CH]c1ccccc1 + [H] | 80.3
- dimethylamino: CSCNCN(C)C | CSCN[CH]N(C)C + [H] | 91.4
- vinyl: C=CCNCSC | C=C[CH]NCSC + [H] | 77.9
- hydroxy: CSCNCO | CSCN[CH]O + [H] | 94.1
- methoxy: COCNCSC | CO[CH]NCSC + [H] | 94.6
- cyclopropyl: CSCNCC1CC1 | CSCN[CH]C1CC1 + [H] | 91.5

**Oxime formation with NO**

substituent: molecule | product | reaction enthalpy (kcal/mol)
- cyanomethyl: N#CCCC(=O)Cc1ccc(F)cc1 | N#CCCC(Cc1ccc(F)cc1)=NO + O | -11.6
- silyl: O=C(C[SiH3])Cc1ccc(F)cc1 | ON=C(C[SiH3])Cc1ccc(F)cc1 + O | -11.7
- isopropyl: CC(C)CC(=O)Cc1ccc(F)cc1 | CC(C)CC(Cc1ccc(F)cc1)=NO + O | -10.6
- H: CC(=O)Cc1ccc(F)cc1 | CC(Cc1ccc(F)cc1)=NO + O | -11.5
- amino: NCC(=O)Cc1ccc(F)cc1 | NCC(Cc1ccc(F)cc1)=NO + O | -10.6
- acetoxy: CC(=O)OCC(=O)Cc1ccc(F)cc1 | CC(=O)OCC(Cc1ccc(F)cc1)=NO + O | -12.5